## Calculated enthalpies of homolysis (gas phase, 298.15 K, ±2 kJ/mol)

### C=CCOC=CC(=O)O

| bond | radicals formed | enthalpy of homolysis (kJ/mol) |
| --- | --- | --- |
| C-C | vinyl radical, [CH]=C + [CH2]OC=CC(=O)O | 416.5 |
| C-O | allyl radical, [CH2]C=C + [O]C=CC(=O)O | 224.3 |
| C-O | C=CC[O] + [CH]=CC(=O)O | 438.5 |
| C-C | [CH]=COCC=C + O=[C]O | 453.4 |
| C-O | C=CCOC=C[C]=O + hydroxyl radical, [OH] | 451.3 |
| C-H | [CH]=CCOC=CC(=O)O + hydrogen atom, [H] | 466.8 |
| C-H | C=[C]COC=CC(=O)O + hydrogen atom, [H] | 461.0 |
| C-H | C=C[CH]OC=CC(=O)O + hydrogen atom, [H] | 349.0 |
| C-H | C=CCO[C]=CC(=O)O + hydrogen atom, [H] | 466.1 |
| C-H | C=CCOC=[C]C(=O)O + hydrogen atom, [H] | 477.2 |
| O-H | C=CCOC=CC([O])=O + hydrogen atom, [H] | 458.0 |

### C=CCOC=CC(C)(C)C

| bond | radicals formed | enthalpy of homolysis (kJ/mol) |
| --- | --- | --- |
| C-C | vinyl radical, [CH]=C + [CH2]OC=CC(C)(C)C | 411.1 |
| C-O | allyl radical, [CH2]C=C + CC(C)(C)C=C[O] | 199.4 |
| C-O | C=CC[O] + [CH]=CC(C)(C)C | 416.2 |
| C-C | [CH]=COCC=C + tert-butyl radical, C[C](C)C | 410.5 |
| C-C | C=CCOC=C[C](C)C + methyl radical, [CH3] | 307.5 |
| C-H | [CH]=CCOC=CC(C)(C)C + hydrogen atom, [H] | 466.6 |
| C-H | C=[C]COC=CC(C)(C)C + hydrogen atom, [H] | 456.8 |
| C-H | C=C[CH]OC=CC(C)(C)C + hydrogen atom, [H] | 343.5 |
| C-H | C=CCO[C]=CC(C)(C)C + hydrogen atom, [H] | 455.7 |
| C-H | C=CCOC=[C]C(C)(C)C + hydrogen atom, [H] | 457.0 |
| C-H | [CH2]C(C)(C)C=COCC=C + hydrogen atom, [H] | 428.8 |

### C=CCOC=CC(F)(F)F

| bond | radicals formed | enthalpy of homolysis (kJ/mol) |
| --- | --- | --- |
| C-C | vinyl radical, [CH]=C + [CH2]OC=CC(F)(F)F | 416.4 |
| C-O | allyl radical, [CH2]C=C + [O]C=CC(F)(F)F | 231.0 |
| C-O | C=CC[O] + [CH]=CC(F)(F)F | 433.8 |
| C-C | [CH]=COCC=C + F[C](F)F | 466.6 |
| C-F | C=CCOC=C[C](F)F + fluorine atom, [F] | 503.0 |
| C-H | [CH]=CCOC=CC(F)(F)F + hydrogen atom, [H] | 467.0 |
| C-H | C=[C]COC=CC(F)(F)F + hydrogen atom, [H] | 458.1 |
| C-H | C=C[CH]OC=CC(F)(F)F + hydrogen atom, [H] | 349.7 |
| C-H | C=CCO[C]=CC(F)(F)F + hydrogen atom, [H] | 465.2 |
| C-H | C=CCOC=[C]C(F)(F)F + hydrogen atom, [H] | 482.3 |

### C=CCOC=CCF

| bond | radicals formed | enthalpy of homolysis (kJ/mol) |
| --- | --- | --- |
| C-C | vinyl radical, [CH]=C + [CH2]OC=CCF | 413.9 |
| C-O | allyl radical, [CH2]C=C + [O]C=CCF | 207.3 |
| C-O | C=CC[O] + [CH]=CCF | 426.8 |
| C-C | [CH]=COCC=C + [CH2]F | 434.6 |
| C-F | [CH2]C=COCC=C + fluorine atom, [F] | 406.9 |
| C-H | [CH]=CCOC=CCF + hydrogen atom, [H] | 466.7 |
| C-H | C=[C]COC=CCF + hydrogen atom, [H] | 457.9 |
| C-H | C=C[CH]OC=CCF + hydrogen atom, [H] | 347.9 |
| C-H | C=CCO[C]=CCF + hydrogen atom, [H] | 460.0 |
| C-H | C=CCOC=[C]CF + hydrogen atom, [H] | 466.6 |
| C-H | C=CCOC=C[CH]F + hydrogen atom, [H] | 359.2 |

### C=CCOC=CCc1ccccc1

| bond | radicals formed | enthalpy of homolysis (kJ/mol) |
| --- | --- | --- |
| C-C | vinyl radical, [CH]=C + [CH2]OC=CCc1ccccc1 | 411.0 |
| C-O | allyl radical, [CH2]C=C + [O]C=CCc1ccccc1 | 195.3 |
| C-O | C=CC[O] + [CH]=CCc1ccccc1 | 421.5 |
| C-C | [CH]=COCC=C + benzyl radical, [CH2]c1ccccc1 | 374.0 |
| C-C | [CH2]C=COCC=C + phenyl radical, [c]1ccccc1 | 363.9 |
| C-H | [CH]=CCOC=CCc1ccccc1 + hydrogen atom, [H] | 466.6 |
| C-H | C=[C]COC=CCc1ccccc1 + hydrogen atom, [H] | 455.8 |
| C-H | C=C[CH]OC=CCc1ccccc1 + hydrogen atom, [H] | 341.6 |
| C-H | C=CCO[C]=CCc1ccccc1 + hydrogen atom, [H] | 458.0 |
| C-H | C=CCOC=[C]Cc1ccccc1 + hydrogen atom, [H] | 459.4 |
| C-H | C=CCOC=C[CH]c1ccccc1 + hydrogen atom, [H] | 341.6 |
| C-H | C=CCOC=CCc1[c]cccc1 + hydrogen atom, [H] | 471.4 |
| C-H | C=CCOC=CCc1c[c]ccc1 + hydrogen atom, [H] | 470.1 |
| C-H | C=CCOC=CCc1cc[c]cc1 + hydrogen atom, [H] | 472.2 |

### C=CCOC=CCl

| bond | radicals formed | enthalpy of homolysis (kJ/mol) |
| --- | --- | --- |
| C-C | vinyl radical, [CH]=C + [CH2]OC=CCl | 411.6 |
| C-O | allyl radical, [CH2]C=C + [O]C=CCl | 189.1 |
| C-O | C=CC[O] + [CH]=CCl | 416.3 |
| C-Cl | [CH]=COCC=C + chlorine atom, [Cl] | 392.2 |
| C-H | [CH]=CCOC=CCl + hydrogen atom, [H] | 467.9 |
| C-H | C=[C]COC=CCl + hydrogen atom, [H] | 456.0 |
| C-H | C=C[CH]OC=CCl + hydrogen atom, [H] | 342.9 |
| C-H | C=CCO[C]=CCl + hydrogen atom, [H] | 454.5 |
| C-H | C=CCOC=[C]Cl + hydrogen atom, [H] | 460.7 |

### C=CCOC=COC

| bond | radicals formed | enthalpy of homolysis (kJ/mol) |
| --- | --- | --- |
| C-C | vinyl radical, [CH]=C + [CH2]OC=COC | 408.5 |
| C-O | allyl radical, [CH2]C=C + COC=C[O] | 164.3 |
| C-O | C=CC[O] + [CH]=COC | 399.1 |
| C-O | [CH]=COCC=C + methoxy radical, C[O] | 399.1 |
| C-O | C=CCOC=C[O] + methyl radical, [CH3] | 217.9 |
| C-H | [CH]=CCOC=COC + hydrogen atom, [H] | 468.8 |
| C-H | C=[C]COC=COC + hydrogen atom, [H] | 457.5 |
| C-H | C=C[CH]OC=COC + hydrogen atom, [H] | 340.3 |
| C-H | C=CCO[C]=COC + hydrogen atom, [H] | 449.2 |
| C-H | C=CCOC=[C]OC + hydrogen atom, [H] | 449.6 |
| C-H | [CH2]OC=COCC=C + hydrogen atom, [H] | 407.7 |

### C=CCOC=CS

| bond | radicals formed | enthalpy of homolysis (kJ/mol) |
| --- | --- | --- |
| C-C | vinyl radical, [CH]=C + [CH2]OC=CS | 410.7 |
| C-O | allyl radical, [CH2]C=C + [O]C=CS | 162.0 |
| C-O | C=CC[O] + [CH]=CS | 421.9 |
| C-S | [CH]=COCC=C + sulfanyl radical, [SH] | 366.5 |
| C-H | [CH]=CCOC=CS + hydrogen atom, [H] | 467.3 |
| C-H | C=[C]COC=CS + hydrogen atom, [H] | 455.4 |
| C-H | C=C[CH]OC=CS + hydrogen atom, [H] | 346.0 |
| C-H | C=CCO[C]=CS + hydrogen atom, [H] | 456.5 |
| C-H | C=CCOC=[C]S + hydrogen atom, [H] | 437.7 |
| S-H | C=CCOC=C[S] + hydrogen atom, [H] | 319.6 |